Bonds broken and formed (calculated, gas phase, 298.15 K, bond dissociation enthalpies in kJ/mol, from a machine-learned potential, ±1.9 kJ/mol)

O=[N+]([O-])c1ccc(C=NO)cc1 + hydrogen ([H][H]) → ON=Cc1ccccc1 + O=[NH+][O-]; broken C-N in O=[N+]([O-])c1ccc(C=NO)cc1 307, H-H in hydrogen ([H][H]) 435; formed C-H in ON=Cc1ccccc1 473, N-H in O=[NH+][O-] 294; ΔH 742 - 767 = -25 kJ/mol

OC=NO + hydrogen ([H][H]) → water (O) + N=CO; broken O-N in OC=NO 280, H-H in hydrogen ([H][H]) 435; formed O-H in water (O) 496, N-H in N=CO 417; ΔH 715 - 913 = -198 kJ/mol

ON=CC1CC1 + chlorine (ClCl) → ON=CC1(Cl)CC1 + hydrogen chloride (Cl); broken C-H in ON=CC1CC1 405, Cl-Cl in chlorine (ClCl) 242; formed C-Cl in ON=CC1(Cl)CC1 330, H-Cl in hydrogen chloride (Cl) 431; ΔH 647 - 761 = -114 kJ/mol

ON=CC1CCC1 + methane (C) → methylcyclobutane (CC1CCC1) + C=NO; broken C-C in ON=CC1CCC1 409, C-H in methane (C) 438; formed C-C in methylcyclobutane (CC1CCC1) 379, C-H in C=NO 440; ΔH 847 - 819 = 28 kJ/mol